Computed positions (Å) and forces (eV/Å, ±0.009), a distorted molecule. Atoms in the order of the SMILES, hydrogens last

N#Cc1ccc([C@@H]2N[C@H]2O)cc1

Energy above the relaxed shape: 10.664 eV

atom  x (Å)   y (Å)   z (Å)   Fx (eV/Å)  Fy (eV/Å)  Fz (eV/Å)
N1    1.272   4.863   -0.750  1.585      4.475      -0.802
C2    1.012   3.819   -0.429  -3.151     -3.988     -0.573
C3    0.398   2.457   -0.377  8.865      15.999     -0.759
C4    -0.643  2.164   -0.780  -18.683    -8.403     -4.227
C5    -1.155  0.778   -0.375  -2.038     0.946      -3.622
C6    -0.373  -0.194  0.101   6.175      13.620     0.237
C7    -0.757  -1.321  0.477   -4.208     -14.578    2.126
N8    0.152   -2.253  1.302   3.340      4.575      -4.187
C9    0.062   -2.594  -0.147  -4.254     2.735      6.876
O10   -0.581  -3.631  -0.503  -3.143     -4.732     -1.824
C11   1.002   0.630   0.657   -2.355     -14.718    2.008
C12   1.208   1.740   0.165   15.438     -2.100     7.646
H13   -1.517  2.624   -1.152  0.128      1.572      -0.677
H14   -2.180  0.394   -0.780  1.541      1.300      0.763
H15   -1.938  -1.695  0.494   3.082      1.378      -0.043
H16   -0.427  -2.796  1.743   -3.999     -3.987     3.303
H17   0.879   -2.381  -0.555  6.575      1.927      -3.797
H18   -0.132  -4.496  -0.639  0.049      1.466      0.356
H19   1.659   -0.299  1.146   -1.243     3.392      -0.945
H20   2.421   2.177   0.659   -3.703     -0.877     -1.859